Bond lengths and angles (computed, isolated molecules, atoms numbered as in the SMILES, hydrogens last)

**C=CC#CCCC(=O)O**

bond: length (Å)
C1=C2: 1.338
C2-C3: 1.426
C3#C4: 1.209
C4-C5: 1.461
C5-C6: 1.524
C6-C7: 1.502
C7=O8: 1.203
C7-O9: 1.349

angle: value (degrees)
C1-C2-C3: 123.7
C2-C3-C4: 178.2
C3-C4-C5: 177.9
C4-C5-C6: 111.3
C5-C6-C7: 111.9
C6-C7-O8: 125.8
C6-C7-O9: 111.5
O8-C7-O9: 122.7

**C=CCC#CCC#N**

bond: length (Å)
C1=C2: 1.330
C2-C3: 1.506
C3-C4: 1.460
C4#C5: 1.204
C5-C6: 1.462
C6-C7: 1.468
C7#N8: 1.155

angle: value (degrees)
C1-C2-C3: 125.5
C2-C3-C4: 114.0
C3-C4-C5: 178.8
C4-C5-C6: 179.4
C5-C6-C7: 111.9
C6-C7-N8: 179.5

**C=CCC#CCC(F)(F)F**

bond: length (Å)
C1=C2: 1.330
C2-C3: 1.506
C3-C4: 1.460
C4#C5: 1.204
C5-C6: 1.458
C6-C7: 1.512
C7-F8: 1.335
C7-F9: 1.339
C7-F10: 1.334

angle: value (degrees)
C1-C2-C3: 125.4
C2-C3-C4: 114.0
C3-C4-C5: 178.8
C4-C5-C6: 179.0
C5-C6-C7: 112.1
C6-C7-F8: 112.0
C6-C7-F9: 110.1
C6-C7-F10: 112.1
F8-C7-F9: 107.4
F8-C7-F10: 107.6
F9-C7-F10: 107.5